Conformers, computed (gas phase, atoms numbered as in the SMILES, hydrogens last, ±0.4 kJ/mol):

**C[C@H]1CC[C@H](/C=N/O)[C@H](NC(=O)N[C@H]2CC[C@@H](C=O)[C@@H]2C)OC1**

conformer,shape,ΔE (kJ/mol)
1,C4-C5-C6-N7 122°; C6-N7-O8-H34 -179°; C5-C9-N10-C11 152°; C9-N10-C11-O12 -24°; N10-C11-N13-C14 176°; hydrogen bond N13-H···O19 2.13 Å,0.00
2,C4-C5-C6-N7 117°; C6-N7-O8-H34 -177°; C5-C9-N10-C11 104°; C9-N10-C11-O12 -15°; N10-C11-N13-C14 163°,2.27
3,C4-C5-C6-N7 111°; C6-N7-O8-H34 178°; C5-C9-N10-C11 75°; C9-N10-C11-O12 -5°; N10-C11-N13-C14 169°,3.16
4,C4-C5-C6-N7 101°; C6-N7-O8-H34 179°; C5-C9-N10-C11 73°; C9-N10-C11-O12 -7°; N10-C11-N13-C14 166°,9.62
5,C4-C5-C6-N7 28°; C6-N7-O8-H34 180°; C5-C9-N10-C11 162°; C9-N10-C11-O12 -155°; N10-C11-N13-C14 172°; hydrogen bond N13-H···O22 2.07 Å,11.52

**ONc1n[nH]cc1C[C@H]1OCCS1**

conformer,shape,ΔE (kJ/mol)
1,H14-O1-N2-C3 -98°; O1-N2-C3-N4 -140°; C6-C7-C8-C9 -112°; C7-C8-C9-O10 -68°; hydrogen bond O1-H···O10 1.93 Å,0.00
2,H14-O1-N2-C3 -112°; O1-N2-C3-N4 -133°; C6-C7-C8-C9 -105°; C7-C8-C9-O10 169°,5.41
3,H14-O1-N2-C3 -100°; O1-N2-C3-N4 -145°; C6-C7-C8-C9 -110°; C7-C8-C9-O10 -58°; hydrogen bond O1-H···O10 2.05 Å,5.94
4,H14-O1-N2-C3 -89°; O1-N2-C3-N4 -96°; C6-C7-C8-C9 102°; C7-C8-C9-O10 80°; hydrogen bond O1-H···O10 1.91 Å,8.56
5,H14-O1-N2-C3 9°; O1-N2-C3-N4 8°; C6-C7-C8-C9 -96°; C7-C8-C9-O10 -57°; hydrogen bond O1-H···N4 2.02 Å; hydrogen bond N2-H···O10 2.21 Å,8.77

**NC[C@H]1Cc2[nH]ccc21**

conformer,shape,ΔE (kJ/mol)
1,H10-N1-C2-C3 -177°; N1-C2-C3-C4 -50°,0.00
2,H10-N1-C2-C3 -60°; N1-C2-C3-C4 -166°,0.66
3,H10-N1-C2-C3 -52°; N1-C2-C3-C4 -56°,1.31
4,H10-N1-C2-C3 67°; N1-C2-C3-C4 70°,2.23
5,H10-N1-C2-C3 -58°; N1-C2-C3-C4 72°,2.27

**NC[C@H]1CC[C@H](Cc2ccccc2)C1**

conformer,shape,ΔE (kJ/mol)
1,H15-N1-C2-C3 -59°; N1-C2-C3-C4 174°; C5-C6-C7-C8 179°; C6-C7-C8-C9 -78°,0.00
2,H15-N1-C2-C3 172°; N1-C2-C3-C4 -62°; C5-C6-C7-C8 179°; C6-C7-C8-C9 100°,0.15
3,H15-N1-C2-C3 176°; N1-C2-C3-C4 62°; C5-C6-C7-C8 177°; C6-C7-C8-C9 -75°,0.54
4,H15-N1-C2-C3 -57°; N1-C2-C3-C4 62°; C5-C6-C7-C8 62°; C6-C7-C8-C9 -99°,0.88
5,H15-N1-C2-C3 -179°; N1-C2-C3-C4 176°; C5-C6-C7-C8 62°; C6-C7-C8-C9 -99°,1.08

**NC[C@H]1CC[C@@H](Cc2ccccc2)C1**

conformer,shape,ΔE (kJ/mol)
1,H15-N1-C2-C3 66°; N1-C2-C3-C4 178°; C5-C6-C7-C8 -64°; C6-C7-C8-C9 101°,0.00
2,H15-N1-C2-C3 57°; N1-C2-C3-C4 178°; C5-C6-C7-C8 -178°; C6-C7-C8-C9 -100°,0.13
3,H15-N1-C2-C3 -64°; N1-C2-C3-C4 64°; C5-C6-C7-C8 -178°; C6-C7-C8-C9 76°,0.36
4,H15-N1-C2-C3 59°; N1-C2-C3-C4 62°; C5-C6-C7-C8 -179°; C6-C7-C8-C9 -99°,0.67
5,H15-N1-C2-C3 59°; N1-C2-C3-C4 62°; C5-C6-C7-C8 -64°; C6-C7-C8-C9 101°,1.02

**OCc1coc(CO)n1**

conformer,shape,ΔE (kJ/mol)
1,H10-O1-C2-C3 54°; O1-C2-C3-C4 117°; O5-C6-C7-O8 177°; C6-C7-O8-H16 3°; hydrogen bond O8-H···N9 2.16 Å,0.00
2,H10-O1-C2-C3 -178°; O1-C2-C3-C4 3°; O5-C6-C7-O8 -178°; C6-C7-O8-H16 -2°; hydrogen bond O8-H···N9 2.14 Å,2.75
3,H10-O1-C2-C3 50°; O1-C2-C3-C4 125°; O5-C6-C7-O8 59°; C6-C7-O8-H16 -63°,4.82
4,H10-O1-C2-C3 180°; O1-C2-C3-C4 0°; O5-C6-C7-O8 -55°; C6-C7-O8-H16 61°,8.64
5,H10-O1-C2-C3 -49°; O1-C2-C3-C4 -123°; O5-C6-C7-O8 -67°; C6-C7-O8-H16 174°,9.95